Computed geometry and vibrations of c1ccc(OC[C@H]2NC[C@H]3NCC[C@H]32)nc1, C12H17N3O (gas phase, Å, at the energy minimum):

Vibrational wavenumbers, cm⁻¹: 22, 39, 50, 74, 140, 171, 211, 243, 299, 313, 332, 398, 419, 511, 524, 546, 569, 587, 620, 631, 638, 749, 752, 789, 794, 828, 839, 879, 881, 911, 922, 942, 952, 979, 998, 1004, 1005, 1007, 1034, 1046, 1052, 1067, 1086, 1113, 1121, 1129, 1159, 1173, 1177, 1211, 1219, 1258, 1266, 1268, 1292, 1305, 1308, 1320, 1329, 1340, 1345, 1362, 1368, 1379, 1403, 1427, 1450, 1470, 1483, 1492, 1497, 1511, 1519, 1520, 1621, 1649, 2974, 2980, 3038, 3056, 3069, 3079, 3087, 3090, 3108, 3116, 3146, 3178, 3193, 3216, 3221, 3480, 3526
Zero-point energy: 180.0 kcal/mol
Entropy at 298.15 K (vibrations below 60 cm^-1 counted as 60): 480.0 J/(mol K)
Rotational constants (GHz): 1.316, 0.273, 0.250

33
c1ccc(OC[C@H]2NC[C@H]3NCC[C@H]32)nc1
C -0.1640 4.6120 1.4612
C 0.2794 3.8568 2.5510
C 0.7786 2.5917 2.3344
C 0.8147 2.1193 1.0139
O 1.3187 0.8811 0.8441
C 1.3522 0.3530 -0.4852
C 0.0130 -0.2372 -0.8704
N 0.0980 -0.8909 -2.1774
C -1.1929 -1.5705 -2.3134
C -1.3592 -2.2459 -0.9582
N -0.7782 -3.5949 -0.9314
C -0.1481 -3.6963 0.3869
C 0.5049 -2.3332 0.6148
C -0.5257 -1.3598 0.0283
N 0.3980 2.8124 -0.0292
C -0.0812 4.0464 0.2053
H -0.5608 5.6074 1.5886
H 0.2344 4.2582 3.5535
H 1.1390 1.9625 3.1338
H 1.6386 1.1359 -1.1859
H 2.1200 -0.4146 -0.4670
H -0.7252 0.5764 -0.8797
H 0.2451 -0.2190 -2.9198
H -2.0154 -0.8635 -2.4797
H -1.1815 -2.2884 -3.1329
H -2.4056 -2.3080 -0.6618
H -0.0315 -3.6090 -1.6194
H 0.5491 -4.5315 0.4162
H -0.9269 -3.8790 1.1308
H 0.7404 -2.1170 1.6558
H 1.4316 -2.2999 0.0410
H -1.1477 -0.9463 0.8205
H -0.4119 4.5917 -0.6688